Bond dissociation enthalpies (computed, gas phase, 298.15 K, ±1.8 kJ/mol):

[C-]#[N+]CNC(C)=O:

| bond | radicals formed | bond dissociation enthalpy (kJ/mol) |
| --- | --- | --- |
| C-N | [C-]#[N+][CH2] + CC([NH])=O | 370 |
| C-N | [C-]#[N+]C[NH] + C[C]=O (acetyl radical) | 401 |
| C-C | [C-]#[N+]CN[C]=O + [CH3] (methyl radical) | 377 |
| C-H | [C-]#[N+][CH]NC(C)=O + [H] (hydrogen atom) | 369 |
| N-H | [C-]#[N+]C[N]C(C)=O + [H] (hydrogen atom) | 456 |
| C-H | [C-]#[N+]CNC([CH2])=O + [H] (hydrogen atom) | 412 |

[C-]#[N+]COC:

| bond | radicals formed | bond dissociation enthalpy (kJ/mol) |
| --- | --- | --- |
| C-O | [C-]#[N+][CH2] + C[O] (methoxy radical) | 337 |
| C-O | [C-]#[N+]C[O] + [CH3] (methyl radical) | 358 |
| C-H | [C-]#[N+][CH]OC + [H] (hydrogen atom) | 380 |
| C-H | [C-]#[N+]CO[CH2] + [H] (hydrogen atom) | 412 |

[C-]#[N+]COC(C)=O:

| bond | radicals formed | bond dissociation enthalpy (kJ/mol) |
| --- | --- | --- |
| C-O | [C-]#[N+][CH2] + CC([O])=O | 337 |
| C-O | [C-]#[N+]C[O] + C[C]=O (acetyl radical) | 412 |
| C-C | [C-]#[N+]CO[C]=O + [CH3] (methyl radical) | 403 |
| C-H | [C-]#[N+][CH]OC(C)=O + [H] (hydrogen atom) | 390 |
| C-H | [C-]#[N+]COC([CH2])=O + [H] (hydrogen atom) | 413 |

[C-]#[N+]CP(C)C:

| bond | radicals formed | bond dissociation enthalpy (kJ/mol) |
| --- | --- | --- |
| C-P | [C-]#[N+][CH2] + C[P]C | 287 |
| C-P | [C-]#[N+]C[P]C + [CH3] (methyl radical) | 321 |
| C-H | [C-]#[N+][CH]P(C)C + [H] (hydrogen atom) | 384 |
| C-H | [C-]#[N+]CP([CH2])C + [H] (hydrogen atom) | 415 |

[C-]#[N+]CS:

| bond | radicals formed | bond dissociation enthalpy (kJ/mol) |
| --- | --- | --- |
| C-S | [C-]#[N+][CH2] + [SH] (sulfanyl radical) | 276 |
| C-H | [C-]#[N+][CH]S + [H] (hydrogen atom) | 371 |
| S-H | [C-]#[N+]C[S] + [H] (hydrogen atom) | 367 |

[C-]#[N+]CSC:

| bond | radicals formed | bond dissociation enthalpy (kJ/mol) |
| --- | --- | --- |
| C-S | [C-]#[N+][CH2] + C[S] | 275 |
| C-S | [C-]#[N+]C[S] + [CH3] (methyl radical) | 318 |
| C-H | [C-]#[N+][CH]SC + [H] (hydrogen atom) | 366 |
| C-H | [C-]#[N+]CS[CH2] + [H] (hydrogen atom) | 400 |

[C-]#[N+]C[N+](=O)[O-]:

| bond | radicals formed | bond dissociation enthalpy (kJ/mol) |
| --- | --- | --- |
| C-H | [C-]#[N+][CH][N+](=O)[O-] + [H] (hydrogen atom) | 382 |
| C-N | [C-]#[N+][CH2] + O=[N+][O-] | 191 |

[C-]#[N+]Cc1ccco1:

| bond | radicals formed | bond dissociation enthalpy (kJ/mol) |
| --- | --- | --- |
| C-C | [C-]#[N+][CH2] + [c]1ccco1 | 435 |
| C-H | [C-]#[N+][CH]c1ccco1 + [H] (hydrogen atom) | 337 |
| C-H | [C-]#[N+]Cc1[c]cco1 + [H] (hydrogen atom) | 507 |
| C-H | [C-]#[N+]Cc1c[c]co1 + [H] (hydrogen atom) | 503 |
| C-H | [C-]#[N+]Cc1cc[c]o1 + [H] (hydrogen atom) | 504 |